Proton affinities of CCNC(=O)CN (computed, gas phase, 298.15 K, from a machine-learned potential, ±1.8 kJ/mol):

| ion formed | atom | proton affinity (kJ/mol) |
| --- | --- | --- |
| CCNC(=[OH+])CN | O | 929 |
| CCNC(=O)C[NH3+] | N | 928 |